Computed conformers of C(=C\[C@H]1CO1)/OCC1CC1 (gas phase, atoms numbered as in the SMILES, hydrogens last, from a machine-learned potential, ±0.4 kJ/mol)

conformer	shape	energy above the lowest (kJ/mol)
1	C1-C2-C3-C4 -75°; C2-C1-O6-C7 -1°; C1-O6-C7-C8 -179°; O6-C7-C8-C9 -151°	0.00
2	C1-C2-C3-C4 38°; C2-C1-O6-C7 0°; C1-O6-C7-C8 179°; O6-C7-C8-C9 -151°	2.42
3	C1-C2-C3-C4 -73°; C2-C1-O6-C7 0°; C1-O6-C7-C8 179°; O6-C7-C8-C9 -36°	2.46
4	C1-C2-C3-C4 -72°; C2-C1-O6-C7 0°; C1-O6-C7-C8 79°; O6-C7-C8-C9 78°	4.53
5	C1-C2-C3-C4 -75°; C2-C1-O6-C7 -164°; C1-O6-C7-C8 77°; O6-C7-C8-C9 -159°	6.02